## Acidities, computed (gas phase, 298.15 K, ±2 kJ/mol)

### CC(=O)CC(=O)C=CCN(C)C

ion formed,atom,deprotonation enthalpy (kJ/mol)
CC(=O)[CH-]C(=O)C=CCN(C)C,C,1419
[CH2-]C(=O)CC(=O)C=CCN(C)C,C,1491

### C#Cc1ccnc(-c2ccccc2)c1

ion formed,atom,deprotonation enthalpy (kJ/mol)
[C-]#Cc1ccnc(-c2ccccc2)c1,C,1517

### CC(=O)OC(N)NC(=O)c1ccccc1

ion formed,atom,deprotonation enthalpy (kJ/mol)
CC(=O)OC(N)[N-]C(=O)c1ccccc1,N,1432
[CH2-]C(=O)OC(N)NC(=O)c1ccccc1,C,1508

### CC(O)=C[N+](=O)[O-]

ion formed,atom,deprotonation enthalpy (kJ/mol)
CC([O-])=C[N+](=O)[O-],O,1392

### CSC(=O)C[N+](=O)[O-]

ion formed,atom,deprotonation enthalpy (kJ/mol)
CSC(=O)[CH-][N+](=O)[O-],C,1383

### C=CC(OCC=CSC)OC(C)=O

ion formed,atom,deprotonation enthalpy (kJ/mol)
C=CC(OCC=CSC)OC([CH2-])=O,C,1511

### CCC(S)C(=O)NCBr

ion formed,atom,deprotonation enthalpy (kJ/mol)
CCC([S-])C(=O)NCBr,S,1393
CC[C-](S)C(=O)NCBr,C,1458

### C=CC(C=O)C=CC(=O)OC

ion formed,atom,deprotonation enthalpy (kJ/mol)
C=C[C-](C=O)C=CC(=O)OC,C,1368

### CC#CCC(=O)CC(O)C1CO1

ion formed,atom,deprotonation enthalpy (kJ/mol)
CC#C[CH-]C(=O)CC(O)C1CO1,C,1429
CC#CCC(=O)[CH-]C(O)C1CO1,C,1463
CC#CCC(=O)CC([O-])C1CO1,O,1495